**Geometry and vibrations of C[C@H]1CCN[C@H](P(C)C)[C@@H](/C=N/[C@H]2C[C@@H]2B(O)O)C1, C13H26BN2O2P, calculated (isolated molecules, Å, at the energy minimum)**

Frequencies (harmonic, cm-1): 13, 27, 36, 41, 60, 70, 88, 108, 137, 169, 182, 189, 201, 202, 220, 237, 240, 256, 263, 280, 297, 326, 342, 382, 393, 396, 415, 463, 489, 504, 511, 523, 553, 568, 592, 660, 682, 695, 727, 746, 769, 800, 828, 847, 862, 869, 880, 909, 912, 917, 939, 964, 968, 982, 989, 1000, 1021, 1033, 1039, 1047, 1068, 1075, 1083, 1110, 1113, 1124, 1141, 1180, 1180, 1202, 1205, 1232, 1244, 1263, 1267, 1281, 1302, 1307, 1317, 1332, 1342, 1353, 1360, 1381, 1390, 1396, 1409, 1411, 1417, 1417, 1455, 1463, 1473, 1475, 1479, 1487, 1489, 1494, 1501, 1505, 1505, 1510, 1711, 2989, 2993, 2997, 3000, 3009, 3026, 3026, 3027, 3032, 3048, 3050, 3058, 3094, 3099, 3110, 3111, 3118, 3119, 3120, 3122, 3151, 3163, 3249, 3547, 3862, 3896
Zero-point energy: 244.9 kcal/mol
Entropy at 298.15 K (vibrations below 60 cm^-1 counted as 60): 642.2 J/(mol K)
Rotational constants (GHz): 0.470, 0.170, 0.135

45
C13H26BN2O2P
C -0.4201 -0.1588 -1.5506
H 0.5461 2.3126 -3.6242
H -1.5793 2.4713 -0.3303
C -2.2103 2.0261 -1.0995
N 0.0604 -0.4488 1.9340
H 4.4368 -0.1803 -2.1439
C 0.5729 0.0160 -0.3867
H -3.2323 2.3606 -0.9239
C 2.0253 -0.2727 -0.8083
H 2.5665 -0.6537 0.0614
C -1.2882 -0.9075 3.9762
H 2.7863 2.4040 -2.8947
C 0.7588 1.7207 -2.7310
H -1.5852 0.1197 3.8089
H 2.0448 -1.0692 -1.5612
H -3.8740 -0.7306 4.4504
C 0.1758 -1.0917 4.3233
H -4.0853 0.1349 -2.4572
H -1.8903 2.3672 -2.0846
C -0.2796 -1.3942 2.9407
H 0.0557 -1.9496 0.5119
H -0.3497 -2.4371 2.6456
H 0.7647 -0.1958 4.4428
H 4.6840 0.3335 -0.4743
H -2.5701 0.2764 -3.3863
N -0.0603 0.5158 -2.7946
H -2.6558 -3.7514 5.0508
C 4.2715 0.6353 -1.4370
H 0.5202 1.0342 0.0070
C 0.1884 -0.8850 0.7484
H 4.8316 1.5012 -1.7904
H 0.4296 -1.9258 4.9595
H 2.6563 1.7423 -0.5807
O -1.9250 -3.2014 4.7617
H -3.0660 -1.2839 -2.6860
H 2.5296 0.7628 -3.4513
H -0.4512 -1.2322 -1.7748
H 0.4329 2.3220 -1.8822
H 0.3518 -0.1376 -3.4443
C 2.2629 1.4729 -2.6590
C -3.0527 -0.2045 -2.5354
C 2.7844 0.9488 -1.3257
P -2.1722 0.1940 -0.9775
O -3.6565 -1.6330 4.6817
B -2.3330 -1.9270 4.4909